**Enthalpies of homolysis of CCC1Cc2[nH]nnc21 (computed, isolated molecules, 298.15 K, machine-learned potential, ±0.5 kcal/mol)**

| bond | radicals formed | enthalpy of homolysis (kcal/mol) |
| --- | --- | --- |
| N-H | CCC1CC2=C1N=N[N]2 + [H] | 101.8 |
| C-H | [CH2]CC1Cc2[nH]nnc21 + [H] | 101.7 |
| C-H | C[CH]C1Cc2[nH]nnc21 + [H] | 99.1 |
| C-H | CC[C]1Cc2[nH]nnc21 + [H] | 95.7 |
| C-H | CCC1[CH]c2[nH]nnc21 + [H] | 93.8 |
| C-C | [CH3] + [CH2]C1Cc2[nH]nnc21 | 90.0 |
| C-C | [CH2]C + [CH]1Cc2[nH]nnc21 | 87.0 |